Proton affinities, calculated (gas phase, 298.15 K, from a machine-learned potential, ±0.5 kcal/mol):

CC(C)COC(=O)CC(=O)OO:

ion formed: atom, proton affinity (kcal/mol)
- CC(C)COC(=[OH+])CC(=O)OO: O, 203.6

CC(C)COC(=O)CC(F)(F)F:

- CC(C)COC(=[OH+])CC(F)(F)F: O, 194.2
- CC(C)C[OH+]C(=O)CC(F)(F)F: O, 177.9

CC(C)COC(=O)CC(N)=O:

- CC(C)COC(=O)CC(N)=[OH+]: O, 216.8

CC(C)COC(=O)CCN:

- CC(C)COC(=O)CC[NH3+]: N, 226.8

CC(C)COC(=O)CCc1ccccc1:

- CC(C)COC(=[OH+])CCc1ccccc1: O, 209.1
- CC(C)C[OH+]C(=O)CCc1ccccc1: O, 193.0

CC(C)COC(=O)CCl:

- CC(C)COC(=[OH+])CCl: O, 199.0
- CC(C)C[OH+]C(=O)CCl: O, 181.0